# Bond strengths of COC(O)(Cc1ccc(C#N)cc1)OC (computed, gas phase, 298.15 K, ±3 kJ/mol)

bond: radicals formed | bond dissociation enthalpy (kJ/mol)
C-C: CO[C](O)OC + [CH2]c1ccc(C#N)cc1 | 323
C-O: [CH3] (methyl radical) + COC([O])(O)Cc1ccc(C#N)cc1 | 370
C-H: COC(O)([CH]c1ccc(C#N)cc1)OC + [H] (hydrogen atom) | 377
C-O: C[O] (methoxy radical) + CO[C](O)Cc1ccc(C#N)cc1 | 390
C-H: [CH2]OC(O)(Cc1ccc(C#N)cc1)OC + [H] (hydrogen atom) | 403
C-O: CO[C](Cc1ccc(C#N)cc1)OC + [OH] (hydroxyl radical) | 431
C-C: [CH2]C(O)(OC)OC + N#Cc1cc[c]cc1 | 443
O-H: COC([O])(Cc1ccc(C#N)cc1)OC + [H] (hydrogen atom) | 468
C-H: COC(O)(Cc1[c]cc(C#N)cc1)OC + [H] (hydrogen atom) | 471
C-H: COC(O)(Cc1c[c]c(C#N)cc1)OC + [H] (hydrogen atom) | 478
C-C: COC(O)(Cc1cc[c]cc1)OC + [C]#N | 563